## Bond lengths and angles, calculated (gas phase, atoms numbered as in the SMILES, hydrogens last)

### CS/C(=C/c1cccc(C(C)C)c1)NC(=O)c1ncn[nH]1

bond: length (Å)
C1-S2: 1.807
S2-C3: 1.758
C3=C4: 1.344
C4-C5: 1.467
C5:C6: 1.395
C6:C7: 1.390
C7:C8: 1.388
C8:C9: 1.398
C9-C10: 1.511
C10-C11: 1.529
C10-C12: 1.526
C9:C13: 1.390
C3-N14: 1.410
N14-C15: 1.358
C15=O16: 1.215
C15-C17: 1.482
C17:N18: 1.322
N18:C19: 1.359
C19:N20: 1.324
N20:N21: 1.345
C13:C5: 1.399
N21:C17: 1.337
C1-H22: 1.087
C1-H23: 1.087
C1-H24: 1.087
C4-H25: 1.083
C6-H26: 1.082
C7-H27: 1.081
C8-H28: 1.082
C10-H29: 1.093
C11-H30: 1.090
C11-H31: 1.090
C11-H32: 1.091
C12-H33: 1.090
C12-H34: 1.090
C12-H35: 1.089
C13-H36: 1.082
N14-H37: 1.011
C19-H38: 1.075
N21-H39: 1.006

angle: value (degrees)
C1-S2-C3: 100.3
S2-C3-C4: 120.9
S2-C3-N14: 115.2
C4-C3-N14: 123.8
C3-C4-C5: 127.4
C4-C5-C6: 118.8
C4-C5-C13: 122.6
C6-C5-C13: 118.7
C5-C6-C7: 120.3
C6-C7-C8: 120.3
C7-C8-C9: 120.5
C8-C9-C10: 121.3
C8-C9-C13: 118.6
C10-C9-C13: 120.1

### CS/C(=C\c1nnc(F)o1)[C@]12CNCC[C@@H]1CCN2

bond: length (Å)
C1-S2: 1.810
S2-C3: 1.784
C3=C4: 1.343
C4-C5: 1.445
C5:N6: 1.298
N6:N7: 1.402
N7:C8: 1.277
C8-F9: 1.295
C8:O10: 1.336
C3-C11: 1.530
C11-C12: 1.524
C12-N13: 1.462
N13-C14: 1.463
C14-C15: 1.529
C15-C16: 1.520
C16-C17: 1.532
C17-C18: 1.549
C18-N19: 1.479
O10:C5: 1.370
C16-C11: 1.533
N19-C11: 1.464
C1-H20: 1.088
C1-H21: 1.086
C1-H22: 1.086
C4-H23: 1.079
C12-H24: 1.099
C12-H25: 1.089
N13-H26: 1.011
C14-H27: 1.101
C14-H28: 1.089
C15-H29: 1.088
C15-H30: 1.091
C16-H31: 1.095
C17-H32: 1.088
C17-H33: 1.088
C18-H34: 1.094
C18-H35: 1.088
N19-H36: 1.013

angle: value (degrees)
C1-S2-C3: 99.8
S2-C3-C4: 121.7
S2-C3-C11: 113.7
C4-C3-C11: 124.1
C3-C4-C5: 130.5
C4-C5-N6: 123.8
C4-C5-O10: 124.2
N6-C5-O10: 111.9
C5-N6-N7: 107.0
N6-N7-C8: 103.8
N7-C8-F9: 127.7
N7-C8-O10: 116.4
F9-C8-O10: 115.9
C8-O10-C5: 100.9

### CS/C(=C\c1nnc[nH]1)C1CCCC1

bond: length (Å)
C1-S2: 1.811
S2-C3: 1.784
C3=C4: 1.344
C4-C5: 1.449
C5:N6: 1.318
N6:N7: 1.375
N7:C8: 1.308
C8:N9: 1.357
C3-C10: 1.502
C10-C11: 1.542
C11-C12: 1.547
C12-C13: 1.538
C13-C14: 1.526
N9:C5: 1.363
C14-C10: 1.531
C1-H15: 1.086
C1-H16: 1.088
C1-H17: 1.088
C4-H18: 1.084
C8-H19: 1.075
N9-H20: 1.008
C10-H21: 1.094
C11-H22: 1.089
C11-H23: 1.090
C12-H24: 1.088
C12-H25: 1.089
C13-H26: 1.091
C13-H27: 1.089
C14-H28: 1.090
C14-H29: 1.093

angle: value (degrees)
C1-S2-C3: 99.4
S2-C3-C4: 122.5
S2-C3-C10: 116.4
C4-C3-C10: 121.2
C3-C4-C5: 129.8
C4-C5-N6: 122.6
C4-C5-N9: 127.8
N6-C5-N9: 109.6
C5-N6-N7: 107.7
N6-N7-C8: 107.0
N7-C8-N9: 110.7
C8-N9-C5: 105.0
C3-C10-C11: 114.0
C3-C10-C14: 115.6